Calculated proton affinities of COC(=O)c1cccc(C(=O)OCC(=O)O)c1 (gas phase, 298.15 K, from a machine-learned potential, ±0.03 eV)

{"ion_formed": "COC(=[OH+])c1cccc(C(=O)OCC(=O)O)c1", "atom": "O", "proton_affinity_ev": 8.778}
{"ion_formed": "COC(=O)c1cccc(C(=[OH+])OCC(=O)O)c1", "atom": "O", "proton_affinity_ev": 8.731}
{"ion_formed": "COC(=O)c1cccc(C(=O)[OH+]CC(=O)O)c1", "atom": "O", "proton_affinity_ev": 8.084}
{"ion_formed": "C[OH+]C(=O)c1cccc(C(=O)OCC(=O)O)c1", "atom": "O", "proton_affinity_ev": 7.890}